# Bonds broken and formed (computed, gas phase, 298.15 K, bond dissociation enthalpies in kcal/mol, ±0.5 kcal/mol)

O=CC1CCCC1S + CCl (chloromethane) -> CSC1CCCC1C=O + Cl (hydrogen chloride): ΔH -6.3 kcal/mol
  broken: S-H in O=CC1CCCC1S 87.3, C-Cl in CCl (chloromethane) 83.6
  formed: S-C in CSC1CCCC1C=O 74.2, H-Cl in Cl (hydrogen chloride) 103.0

CCCC(=O)OCBr + Cl (hydrogen chloride) -> CCCC(=O)OCCl + Br (hydrogen bromide): ΔH 1.4 kcal/mol
  broken: C-Br in CCCC(=O)OCBr 68.2, Cl-H in Cl (hydrogen chloride) 103.0
  formed: C-Cl in CCCC(=O)OCCl 82.6, Br-H in Br (hydrogen bromide) 87.2